# Calculated heats of reaction (isolated molecules, 298.15 K, from a machine-learned potential, ±0.03 eV)

| reaction | type | heat of reaction (eV) |
| --- | --- | --- |
| CC(=O)OC(C#N)NC(=O)c1ccccc1 + O[N+](=O)[O-] → CC(=O)OC(C#N)NC(=O)c1ccccc1[N+](=O)[O-] + O | nitration of the aromatic ring with nitric acid | -1.046 |
| COC(=O)CC(=O)C=CS(C)=O + ClCl → CS(=O)C=CC(=O)CC(=O)OCCl + Cl | chlorination of a saturated carbon | -1.179 |
| CSCC(N)CC(C)(C)C + C → CC(N)CC(C)(C)C + CSC | exchange of groups with methane | 0.202 |